Calculated conformers (gas phase, atoms numbered as in the SMILES, hydrogens last, from a machine-learned potential, ±0.1 kcal/mol):

C#CC/C(O)=C/C(=O)COC(C)=O:

conformer: shape | relative energy (kcal/mol)
1: C2-C3-C4-O5 180°; C3-C4-O5-H17 180°; C4-C6-C7-O8 0°; C6-C7-C9-O10 -178°; C7-C9-O10-C11 74°; hydrogen bond O5-H···O8 1.67 Å | 0.00
2: C2-C3-C4-O5 -180°; C3-C4-O5-H17 180°; C4-C6-C7-O8 2°; C6-C7-C9-O10 13°; C7-C9-O10-C11 75°; hydrogen bond O5-H···O8 1.66 Å | 0.28
3: C2-C3-C4-O5 178°; C3-C4-O5-H17 180°; C4-C6-C7-O8 -1°; C6-C7-C9-O10 8°; C7-C9-O10-C11 -174°; hydrogen bond O5-H···O8 1.64 Å | 0.93
4: C2-C3-C4-O5 -179°; C3-C4-O5-H17 180°; C4-C6-C7-O8 0°; C6-C7-C9-O10 -179°; C7-C9-O10-C11 -178°; hydrogen bond O5-H···O8 1.67 Å | 2.06

C#CC/C(O)=C\C(=O)COC(C)=O:

1: C2-C3-C4-O5 2°; C3-C4-O5-H17 -1°; C4-C6-C7-O8 -3°; C6-C7-C9-O10 179°; C7-C9-O10-C11 74° | 0.00
2: C2-C3-C4-O5 0°; C3-C4-O5-H17 0°; C4-C6-C7-O8 1°; C6-C7-C9-O10 180°; C7-C9-O10-C11 -74° | 0.02

N#C[C@@H]1C[C@H](Br)CCC1=O:

1: differs in other angles | 0.00
2: differs in other angles | 2.40
3: differs in other angles | 3.25

18
N#C[C@@H]1C[C@H](Br)CCC1=O conformer 1, 0.00 kcal/mol
N 2.76 -1.11 -1.35
C 1.91 -0.35 -1.14
C 0.84 0.62 -0.96
C 0.70 1.13 0.49
C 0.00 0.18 1.44
Br 1.19 -1.29 1.97
C -1.29 -0.37 0.87
C -1.09 -1.00 -0.51
C -0.49 0.02 -1.44
O -1.02 0.41 -2.45
H 1.05 1.46 -1.62
H 1.68 1.42 0.88
H 0.09 2.04 0.45
H -0.19 0.69 2.38
H -1.72 -1.10 1.55
H -1.99 0.46 0.79
H -0.40 -1.85 -0.43
H -2.03 -1.35 -0.93

18
N#C[C@@H]1C[C@H](Br)CCC1=O conformer 2, 2.40 kcal/mol
N -0.53 1.04 3.61
C -0.48 0.88 2.47
C -0.44 0.62 1.04
C -0.53 -0.89 0.74
C -0.69 -1.12 -0.77
Br 0.07 -2.87 -1.20
C -0.02 -0.03 -1.61
C 1.21 0.54 -0.92
C 0.83 1.19 0.40
O 1.47 2.08 0.90
H -1.29 1.14 0.58
H -1.36 -1.34 1.28
H 0.38 -1.36 1.10
H -1.73 -1.22 -1.04
H -0.75 0.77 -1.76
H 0.23 -0.42 -2.59
H 1.73 1.27 -1.53
H 1.92 -0.27 -0.69

18
N#C[C@@H]1C[C@H](Br)CCC1=O conformer 3, 3.25 kcal/mol
N 1.78 2.46 -0.39
C 0.76 1.91 -0.43
C -0.51 1.20 -0.51
C -0.96 0.61 0.83
C -0.01 -0.47 1.37
Br 1.13 0.24 2.79
C 0.87 -1.09 0.29
C 0.08 -1.26 -1.01
C -0.40 0.06 -1.55
O -0.73 0.24 -2.70
H -1.26 1.90 -0.89
H -1.10 1.40 1.57
H -1.93 0.15 0.66
H -0.59 -1.24 1.87
H 1.26 -2.04 0.63
H 1.73 -0.44 0.10
H 0.67 -1.75 -1.78
H -0.80 -1.88 -0.84

CN(CC=O)[C@@H]1[C@@H](CO)[C@@H]1C(F)(F)F:

1: C1-N2-C3-C4 -74°; N2-C3-C4-O5 144°; C1-N2-C6-C7 159°; C6-C7-C8-O9 -82°; C7-C8-O9-H25 -173° | 0.00
2: C1-N2-C3-C4 74°; N2-C3-C4-O5 -145°; C1-N2-C6-C7 -76°; C6-C7-C8-O9 -84°; C7-C8-O9-H25 60° | 0.09
3: C1-N2-C3-C4 -166°; N2-C3-C4-O5 -130°; C1-N2-C6-C7 156°; C6-C7-C8-O9 154°; C7-C8-O9-H25 -54° | 0.36
4: C1-N2-C3-C4 67°; N2-C3-C4-O5 3°; C1-N2-C6-C7 161°; C6-C7-C8-O9 141°; C7-C8-O9-H25 59° | 0.93
5: C1-N2-C3-C4 68°; N2-C3-C4-O5 3°; C1-N2-C6-C7 162°; C6-C7-C8-O9 150°; C7-C8-O9-H25 177° | 0.93

CN(CC=O)[C@@H]1[C@@H](CO)[C@H]1C(F)(F)F:

1: C1-N2-C3-C4 -66°; N2-C3-C4-O5 -1°; C1-N2-C6-C7 -81°; C6-C7-C8-O9 153°; C7-C8-O9-H25 -64° | 0.00
2: C1-N2-C3-C4 -66°; N2-C3-C4-O5 -2°; C1-N2-C6-C7 -83°; C6-C7-C8-O9 -87°; C7-C8-O9-H25 180° | 0.89
3: C1-N2-C3-C4 72°; N2-C3-C4-O5 -144°; C1-N2-C6-C7 -81°; C6-C7-C8-O9 -85°; C7-C8-O9-H25 68° | 1.06
4: C1-N2-C3-C4 156°; N2-C3-C4-O5 -5°; C1-N2-C6-C7 -79°; C6-C7-C8-O9 154°; C7-C8-O9-H25 -63° | 1.34
5: C1-N2-C3-C4 72°; N2-C3-C4-O5 -145°; C1-N2-C6-C7 -83°; C6-C7-C8-O9 144°; C7-C8-O9-H25 61° | 2.18

NC(=O)[C@@H]1CCC(=O)[C@@H](S)C1:

1: H12-N1-C2-O3 176°; N1-C2-C4-C5 -115°; C7-C9-S10-H20 -60° | 0.00
2: H12-N1-C2-O3 -172°; N1-C2-C4-C5 -176°; C7-C9-S10-H20 5° | 0.24
3: H12-N1-C2-O3 7°; N1-C2-C4-C5 -64°; C7-C9-S10-H20 -176° | 1.27
4: H12-N1-C2-O3 -7°; N1-C2-C4-C5 -168°; C7-C9-S10-H20 -177° | 1.51